# Vibrations, calculated (gas phase, harmonic)

## C=C[C@H](C[C@@H](C=C)[S@@](C)=O)c1ccc(N)cc1, C14H19NOS

Vibrational wavenumbers, cm⁻¹: 25, 31, 45, 50, 72, 83, 110, 116, 168, 191, 197, 208, 241, 245, 274, 291, 327, 338, 354, 394, 410, 418, 470, 490, 495, 549, 564, 616, 625, 651, 656, 703, 727, 745, 780, 832, 837, 851, 932, 936, 940, 946, 953, 958, 968, 975, 996, 998, 1027, 1032, 1034, 1086, 1096, 1107, 1136, 1143, 1153, 1187, 1198, 1226, 1247, 1284, 1290, 1305, 1318, 1329, 1332, 1343, 1354, 1370, 1387, 1454, 1455, 1461, 1468, 1472, 1489, 1556, 1632, 1656, 1674, 1685, 1687, 3023, 3036, 3044, 3057, 3086, 3139, 3146, 3148, 3158, 3162, 3164, 3165, 3165, 3180, 3182, 3233, 3241, 3568, 3670
Zero-point energy: 8.184 eV
Entropy at 298.15 K (vibrations below 60 cm^-1 counted as 60): 579.6 J/(mol K)
Rotational constants (GHz): 0.533, 0.289, 0.241

## C=C[C@@H](C[C@@H](C=C)[S@](C)=O)c1ccc(N)cc1, C14H19NOS

Vibrational wavenumbers, cm⁻¹: 27, 35, 41, 55, 79, 92, 105, 117, 177, 189, 205, 212, 227, 273, 275, 292, 322, 337, 356, 395, 407, 417, 438, 469, 493, 548, 574, 621, 632, 651, 664, 700, 736, 778, 820, 830, 837, 851, 888, 937, 945, 949, 950, 958, 973, 977, 986, 1009, 1023, 1027, 1034, 1084, 1096, 1106, 1121, 1143, 1170, 1198, 1199, 1227, 1238, 1288, 1300, 1306, 1323, 1329, 1330, 1348, 1354, 1371, 1386, 1456, 1457, 1462, 1472, 1472, 1499, 1556, 1633, 1656, 1674, 1684, 1687, 3018, 3030, 3044, 3054, 3095, 3138, 3143, 3147, 3151, 3156, 3162, 3163, 3168, 3179, 3184, 3236, 3240, 3565, 3667
Zero-point energy: 8.189 eV
Entropy at 298.15 K (vibrations below 60 cm^-1 counted as 60): 577.8 J/(mol K)
Rotational constants (GHz): 0.511, 0.287, 0.245

## CC(C)[C@H]1C[C@H](C)CC[C@@H]1c1ccccc1, C16H24

Vibrational wavenumbers, cm⁻¹: 40, 50, 57, 79, 112, 180, 184, 206, 234, 240, 246, 270, 275, 307, 349, 370, 392, 412, 434, 469, 473, 546, 548, 607, 628, 660, 712, 770, 774, 805, 828, 858, 864, 904, 922, 928, 939, 954, 974, 978, 986, 1002, 1005, 1016, 1023, 1035, 1051, 1073, 1090, 1101, 1104, 1117, 1164, 1173, 1185, 1199, 1201, 1220, 1225, 1249, 1260, 1295, 1312, 1322, 1344, 1350, 1360, 1363, 1376, 1379, 1385, 1390, 1395, 1408, 1412, 1418, 1423, 1485, 1486, 1488, 1492, 1500, 1505, 1508, 1514, 1514, 1517, 1532, 1630, 1651, 2998, 3011, 3014, 3019, 3028, 3030, 3031, 3031, 3035, 3037, 3064, 3071, 3077, 3103, 3103, 3105, 3107, 3112, 3114, 3165, 3167, 3184, 3192, 3207
Zero-point energy: 9.907 eV
Entropy at 298.15 K (vibrations below 60 cm^-1 counted as 60): 521.3 J/(mol K)
Rotational constants (GHz): 0.762, 0.378, 0.314